Electron affinities of radicals (calculated, isolated molecules, 298.15 K, ±2 kJ/mol):

radical	anion	electron affinity (kJ/mol)
CC(C)(C)C1=Cc2cccc(C#N)c2[N]1	CC(C)(C)c1cc2cccc(C#N)c2[n-]1	295.3
CN(C)c1cccc([O])c1	CN(C)c1cccc([O-])c1	210.0
O=C[CH]NCC(=O)O	O=C[CH-]NCC(=O)O	178.7
O=CCN[CH]C(=O)O	O=CCN[CH-]C(=O)O	142.3
CC#CC([O])=CC(=O)COc1ccccc1	CC#CC([O-])=CC(=O)COc1ccccc1	315.9
CC#CC(O)=CC(=O)[CH]Oc1ccccc1	CC#CC(O)=CC(=O)[CH-]Oc1ccccc1	222.9
OCc1cccc2c1[N]C(C(F)(F)F)=C2	OCc1cccc2cc(C(F)(F)F)[n-]c12	326.5
CC(C)C1CCC[C]1C(N)=O	CC(C)C1CCC[C-]1C(N)=O	133.1
CC(C)C1CCCC1C([NH])=O	CC(C)C1CCCC1C([NH-])=O	282.5
CN=C([CH]C(N)=O)C(N)=O	CN=C([CH-]C(N)=O)C(N)=O	237.4
CN=C(CC([NH])=O)C(N)=O	CN=C(CC([NH-])=O)C(N)=O	330.2
CN=C(CC(N)=O)C([NH])=O	CN=C(CC(N)=O)C([NH-])=O	334.3
[CH2]C(=O)C=CC(O)C(C)=O	[CH2-]C(=O)C=CC(O)C(C)=O	266.3
CC(=O)C=C[C](O)C(C)=O	CC(=O)C=C[C-](O)C(C)=O	217.1
CC(=O)C=CC([O])C(C)=O	CC(=O)C=CC([O-])C(C)=O	281.6
[CH2]C(=O)C(O)C=CC(C)=O	[CH2-]C(=O)C(O)C=CC(C)=O	259.6